**Calculated effects of one substituent (isolated molecules, 298.15 K, ±0.5 kcal/mol)**

**Bond dissociation enthalpy**

substituent: molecule | product | bond dissociation enthalpy (kcal/mol)
2-hydroxyethyl: CSc1ccc(CCO)[nH]1 | CSc1[c]cc(CCO)[nH]1 + [H] | 119.6
vinyl: C=Cc1ccc(SC)[nH]1 | C=Cc1c[c]c(SC)[nH]1 + [H] | 119.9
methylsulfinyl: CSc1ccc(S(C)=O)[nH]1 | CSc1[c]cc(S(C)=O)[nH]1 + [H] | 119.6
acetyl: CSc1ccc(C(C)=O)[nH]1 | CSc1[c]cc(C(C)=O)[nH]1 + [H] | 119.9
nitro: CSc1ccc([N+](=O)[O-])[nH]1 | CSc1[c]cc([N+](=O)[O-])[nH]1 + [H] | 120.4

amino: NCOCCc1ccccc1 | NC[O] + [CH2]Cc1ccccc1 | 86.0
hydroxy: OCOCCc1ccccc1 | [O]CO + [CH2]Cc1ccccc1 | 85.5
vinyl: C=CCOCCc1ccccc1 | C=CC[O] + [CH2]Cc1ccccc1 | 87.3
methylthio: CSCOCCc1ccccc1 | CSC[O] + [CH2]Cc1ccccc1 | 85.7
formyl: O=CCOCCc1ccccc1 | [O]CC=O + [CH2]Cc1ccccc1 | 86.9

**Oxidation of the sulfur atom with hydrogen peroxide with OO**

substituent: molecule | product | reaction enthalpy (kcal/mol)
4-(trifluoromethyl)phenyl: CC#CCSCc1ccc(C(F)(F)F)cc1 | CC#CCS(=O)Cc1ccc(C(F)(F)F)cc1 + O | -53.1
4-cyanophenyl: CC#CCSCc1ccc(C#N)cc1 | CC#CCS(=O)Cc1ccc(C#N)cc1 + O | -53.0
methyl: CC#CCSCC | CC#CCS(=O)CC + O | -53.2
hydroxy: CC#CCSCO | CC#CCS(=O)CO + O | -53.4
methoxymethyl: CC#CCSCCOC | CC#CCS(=O)CCOC + O | -52.8